# Isomers, calculated (isolated molecules, 298.15 K, machine-learned potential, ±0.4 kcal/mol)

## C8H10O

isomer: relative enthalpy (kcal/mol)
- C#CC[C@@H]1C=C1COC: 95.1
- C#CCCOCC#CC: 73.5
- C#CC/C=C/OCC=C: 62.7
- C#CC/C=C/C(=C)CO: 51.5
- C#CC[C@@H](C=O)C(=C)C: 40.7
- C#CCCC(=O)CC=C: 38.4
- C=C(C)/C=C/C=C/C=O: 16.0
- C=C(C)c1ccc(C)o1: 0.0

## C12H14N2O2

- C=C/C=C\N(C)Cc1ccc([N+](=O)[O-])cc1: 4.3
- C=C/C=C/N(C)Cc1ccc([N+](=O)[O-])cc1: 0.0

## C8H15NO

- COC/C=N/CC1CCC1: 45.9
- CC(=O)CC(=N)CC(C)C: 1.8
- CCC/C=C/CNC(C)=O: 0.0

## C11H12N4

- NCn1cncc1/N=C\c1ccccc1: 6.2
- NCn1cncc1/N=C/c1ccccc1: 0.0

## C7H11O3P

- CP(C)COC(=O)/C=C/C=O: 14.9
- CC(=O)C(=O)CC(=O)P(C)C: 8.9
- CP(C)[C@@H]1C(=O)OC[C@H]1C=O: 0.0

## C13H15F3N4O3

- C[C@@]1(C(F)(F)F)N[C@H](/C=N\O)C[C@@H]1Oc1cccnc1/C=N/O: 4.7
- C[C@@]1(C(F)(F)F)N[C@@H](/C=N\O)C[C@@H]1Oc1cccnc1/C=N/O: 4.4
- C[C@@]1(C(F)(F)F)N[C@H](/C=N/O)C[C@@H]1Oc1cccnc1/C=N/O: 1.9
- C[C@@]1(C(F)(F)F)N[C@H](/C=N/O)C[C@H]1Oc1cccnc1/C=N\O: 0.0